## Bond lengths and angles (computed, gas phase, atoms numbered as in the SMILES, hydrogens last)

### Cc1ccc(S(=O)(=O)c2ncc(S(C)(=O)=O)s2)cc1S(N)(=O)=O

bond,length (Å)
C1-C2,1.500
C2:C3,1.395
C3:C4,1.388
C4:C5,1.388
C5-S6,1.753
S6=O7,1.431
S6=O8,1.424
S6-C9,1.777
C9:N10,1.303
N10:C11,1.364
C11:C12,1.371
C12-S13,1.753
S13-C14,1.763
S13=O15,1.430
S13=O16,1.429
C12:S17,1.711
C5:C18,1.390
C18:C19,1.388
C19-S20,1.771
S20-N21,1.645
S20=O22,1.425
S20=O23,1.427
C19:C2,1.406
S17:C9,1.716
C1-H24,1.087
C1-H25,1.088
C1-H26,1.089
C3-H27,1.081
C4-H28,1.081
C11-H29,1.078
C14-H30,1.086
C14-H31,1.088
C14-H32,1.086
C18-H33,1.080
N21-H34,1.011
N21-H35,1.010

angle,value (degrees)
C1-C2-C3,119.4
C1-C2-C19,123.1
C3-C2-C19,117.5
C2-C3-C4,121.8
C3-C4-C5,118.9
C4-C5-S6,119.5
C4-C5-C18,121.4
S6-C5-C18,119.1
C5-S6-O7,109.0
C5-S6-O8,109.1
C5-S6-C9,102.2
O7-S6-O8,122.1
O7-S6-C9,104.6
O8-S6-C9,107.9

### Cc1ccc(S(C)(=O)=O)cc1N(C)C

bond,length (Å)
C1-C2,1.501
C2:C3,1.393
C3:C4,1.389
C4:C5,1.387
C5-S6,1.762
S6-C7,1.768
S6=O8,1.434
S6=O9,1.433
C5:C10,1.390
C10:C11,1.396
C11-N12,1.414
N12-C13,1.451
N12-C14,1.459
C11:C2,1.411
C1-H15,1.088
C1-H16,1.088
C1-H17,1.091
C3-H18,1.082
C4-H19,1.080
C7-H20,1.088
C7-H21,1.086
C7-H22,1.086
C10-H23,1.080
C13-H24,1.098
C13-H25,1.088
C13-H26,1.089
C14-H27,1.089
C14-H28,1.098
C14-H29,1.085

angle,value (degrees)
C1-C2-C3,119.3
C1-C2-C11,121.6
C3-C2-C11,119.1
C2-C3-C4,122.1
C3-C4-C5,118.0
C4-C5-S6,119.6
C4-C5-C10,121.5
S6-C5-C10,118.9
C5-S6-C7,103.3
C5-S6-O8,108.2
C5-S6-O9,108.3
C7-S6-O8,107.5
C7-S6-O9,107.5
O8-S6-O9,120.6

### Cc1ccc(S(N)(=O)=O)cc1

bond,length (Å)
C1-C2,1.501
C2:C3,1.396
C3:C4,1.388
C4:C5,1.391
C5-S6,1.763
S6-N7,1.639
S6=O8,1.425
S6=O9,1.424
C5:C10,1.391
C10:C11,1.388
C11:C2,1.395
C1-H12,1.090
C1-H13,1.088
C1-H14,1.088
C3-H15,1.082
C4-H16,1.081
N7-H17,1.009
N7-H18,1.010
C10-H19,1.080
C11-H20,1.082

angle,value (degrees)
C1-C2-C3,120.7
C1-C2-C11,120.6
C3-C2-C11,118.6
C2-C3-C4,121.0
C3-C4-C5,119.2
C4-C5-S6,119.6
C4-C5-C10,120.8
S6-C5-C10,119.6
C5-S6-N7,106.7
C5-S6-O8,107.6
C5-S6-O9,107.5
N7-S6-O8,105.6
N7-S6-O9,105.8
O8-S6-O9,122.7

### Cc1ccc(S)c(NN)c1CCO

bond,length (Å)
C1-C2,1.505
C2:C3,1.391
C3:C4,1.388
C4:C5,1.388
C5-S6,1.763
C5:C7,1.406
C7-N8,1.420
N8-N9,1.434
C7:C10,1.405
C10-C11,1.507
C11-C12,1.526
C12-O13,1.420
C10:C2,1.406
C1-H14,1.088
C1-H15,1.090
C1-H16,1.091
C3-H17,1.082
C4-H18,1.081
S6-H19,1.343
N8-H20,1.008
N9-H21,1.013
N9-H22,1.017
C11-H23,1.091
C11-H24,1.090
C12-H25,1.093
C12-H26,1.088
O13-H27,0.961

angle,value (degrees)
C1-C2-C3,119.5
C1-C2-C10,121.4
C3-C2-C10,119.1
C2-C3-C4,121.4
C3-C4-C5,120.0
C4-C5-S6,118.8
C4-C5-C7,119.7
S6-C5-C7,121.5
C5-C7-N8,117.7
C5-C7-C10,120.0
N8-C7-C10,122.3
C7-N8-N9,114.6
C7-C10-C11,120.2
C7-C10-C2,119.7

### Cc1ccc(S)c(P(C)C)c1NOC(N)=O

bond,length (Å)
C1-C2,1.502
C2:C3,1.389
C3:C4,1.384
C4:C5,1.394
C5-S6,1.772
C5:C7,1.408
C7-P8,1.847
P8-C9,1.836
P8-C10,1.831
C7:C11,1.415
C11-N12,1.427
N12-O13,1.436
O13-C14,1.364
C14-N15,1.358
C14=O16,1.204
C11:C2,1.401
C1-H17,1.089
C1-H18,1.089
C1-H19,1.089
C3-H20,1.082
C4-H21,1.081
S6-H22,1.336
C9-H23,1.089
C9-H24,1.087
C9-H25,1.090
C10-H26,1.088
C10-H27,1.090
C10-H28,1.087
N12-H29,1.020
N15-H30,1.002
N15-H31,1.003

angle,value (degrees)
C1-C2-C3,120.2
C1-C2-C11,122.1
C3-C2-C11,117.6
C2-C3-C4,121.5
C3-C4-C5,120.4
C4-C5-S6,118.2
C4-C5-C7,120.5
S6-C5-C7,121.3
C5-C7-P8,127.0
C5-C7-C11,117.2
P8-C7-C11,115.7
C7-P8-C9,103.7
C7-P8-C10,104.1
C9-P8-C10,103.1

### Cc1ccc(SCc2cc(C(F)(F)F)ccc2[Si](C)(C)C)c(Br)c1

bond,length (Å)
C1-C2,1.501
C2:C3,1.395
C3:C4,1.386
C4:C5,1.398
C5-S6,1.765
S6-C7,1.831
C7-C8,1.499
C8:C9,1.395
C9:C10,1.388
C10-C11,1.498
C11-F12,1.337
C11-F13,1.336
C11-F14,1.346
C10:C15,1.387
C15:C16,1.389
C16:C17,1.403
C17-Si18,1.894
Si18-C19,1.870
Si18-C20,1.872
Si18-C21,1.868
C5:C22,1.396
C22-Br23,1.889
C22:C24,1.390
C24:C2,1.392
C17:C8,1.408
C1-H25,1.088
C1-H26,1.089
C1-H27,1.090
C3-H28,1.082
C4-H29,1.081
C7-H30,1.088
C7-H31,1.086
C9-H32,1.083
C15-H33,1.080
C16-H34,1.083
C19-H35,1.092
C19-H36,1.089
C19-H37,1.091
C20-H38,1.090
C20-H39,1.091
C20-H40,1.092
C21-H41,1.090
C21-H42,1.092
C21-H43,1.091
C24-H44,1.081

angle,value (degrees)
C1-C2-C3,120.9
C1-C2-C24,120.7
C3-C2-C24,118.4
C2-C3-C4,120.8
C3-C4-C5,121.3
C4-C5-S6,118.8
C4-C5-C22,117.5
S6-C5-C22,123.6
C5-S6-C7,99.1
S6-C7-C8,111.5
C7-C8-C9,116.7
C7-C8-C17,122.9
C9-C8-C17,120.2
C8-C9-C10,120.9